**(GaAs)7 clusters (±0.05 eV), computed**

isomer,shape,neighbours per atom,relative energy (eV)
A,compact,2.9,0.0
B,compact,2.9,0.2
C,compact,3.0,0.4
D,round,3.0,0.4
E,round,2.9,0.4
F,compact,2.9,0.5
G,round,2.7,0.6
H,compact,3.3,0.7

Isomer A (Å):
atom,x,y,z
As,-0.038,1.775,2.525
As,-0.262,-2.061,0.905
Ga,1.501,-0.466,0.576
Ga,0.390,1.639,-1.788
As,-3.579,-0.155,1.042
As,2.275,1.086,2.351
As,2.453,0.461,-1.449
Ga,-1.332,-0.171,1.987
As,0.907,3.937,-0.894
Ga,-1.839,-0.909,-0.590
Ga,-2.708,1.786,-0.095
As,-1.838,0.859,-2.229
Ga,-0.779,3.101,0.557
Ga,2.333,2.289,0.204

Neighbours:
As: 5 with 3 Ga, 2 with 1 As and 2 Ga
Ga: 5 with 3 As, 2 with 2 As

Isomer B (Å):
Ga 0.153 0.671 1.381
Ga -2.843 -0.207 -0.271
Ga -2.144 -2.813 -1.154
As -3.660 -2.349 0.656
Ga 0.092 -1.277 -1.714
Ga 1.704 -0.889 2.468
Ga 0.917 -3.042 0.665
As 3.037 -1.732 0.591
As 1.681 0.019 -0.479
As 0.096 -3.707 -1.485
As 0.040 -2.715 2.892
Ga -1.841 -1.529 2.036
As -2.131 -0.729 -2.523
As -2.158 0.946 1.782

Neighbours:
As: 5 with 3 Ga, 2 with 1 As and 2 Ga
Ga: 5 with 3 As, 2 with 2 As

Isomer C (Å):
As (2.96, 0.44, 2.92); As (1.70, -2.70, 0.86); Ga (1.31, 1.69, 1.62); Ga (0.22, 1.10, -1.45); As (-2.94, 0.90, 1.92); As (2.43, 1.53, -0.63); As (-0.97, -0.49, 1.93); Ga (1.24, -1.19, 2.80); As (-1.36, 2.91, -1.02); Ga (-0.28, -1.67, -0.04); Ga (-2.47, 0.82, -0.55); As (-1.26, -0.79, -2.01); Ga (-1.02, 2.35, 1.35); Ga (2.76, -0.52, 0.58)

Neighbours:
As: 5 with 3 Ga, 1 with 1 As and 2 Ga, 1 with 1 As and 3 Ga
Ga: 6 with 3 As, 1 with 2 As


**(MgH2)4 clusters (±0.05 eV)**

| isomer | shape | neighbours per atom | relative energy (eV) |
| --- | --- | --- | --- |
| A | long | 2.7 | 0.0 |
| B | long | 2.3 | 0.3 |
| C | compact | 2.2 | 0.4 |
| D | compact | 2.3 | 0.4 |

Isomer A (Å):
12
H8Mg4
H       1.205     -0.192      0.609
H       2.785      0.567     -1.695
Mg     -0.768      0.153      1.046
H      -0.663      0.725     -0.813
Mg      1.108      0.698     -1.080
H      -1.907     -0.964      1.625
H       1.722      2.239     -0.132
H       4.865      2.950     -1.138
Mg      1.806      1.355      1.559
H       0.128      1.466      2.174
Mg      3.701      1.857     -0.562
H       3.578      1.307      1.301

Neighbours:
H: 4 with 2 Mg, 2 with 3 Mg, 2 with 1 Mg
Mg: 4 with 4 H

Isomer B (Å):
12
H8Mg4
H       0.853      1.767     -1.414
H       1.504     -0.372     -2.612
Mg     -1.444     -1.417      0.315
H      -2.527     -2.287      1.277
Mg      0.309     -0.001     -1.240
H       0.351     -0.899      0.381
H       3.818      1.913     -2.746
H       4.831      3.665     -5.377
Mg      2.040      1.397     -2.795
H       1.974      2.273     -4.426
Mg      3.766      2.800     -4.391
H      -1.472     -0.507     -1.317

Neighbours:
H: 6 with 2 Mg, 2 with 1 Mg
Mg: 2 with 3 H, 2 with 4 H

Isomer C (Å):
H (1.99, 1.63, -3.35); H (0.29, 2.06, -0.50); Mg (-0.79, 0.28, -0.24); H (0.26, 0.19, 1.24); Mg (1.26, 1.76, 1.11); H (-2.21, 1.34, -0.23); H (-0.15, -0.15, -1.83); H (2.45, 2.53, 2.01); Mg (-1.64, 3.00, -0.97); H (-1.94, 4.50, -0.22); Mg (0.46, 1.46, -2.63); H (-1.08, 2.45, -2.62)

Neighbours:
H: 5 with 2 Mg, 3 with 1 Mg
Mg: 3 with 3 H, 1 with 4 H


**(ZnCl2)5 clusters (±0.05 eV)**

| isomer | shape | neighbours per atom | relative energy (eV) |
| --- | --- | --- | --- |
| A | long | 2.4 | 0.0 |
| B | long | 2.7 | 0.1 |
| C | long | 2.5 | 0.3 |

Isomer A (Å):
Zn (-0.40, 1.22, -4.17); Zn (-0.40, 0.06, -1.34); Zn (-0.38, -1.08, 1.50); Cl (0.97, 2.72, -5.21); Cl (-1.41, 1.90, -2.24); Cl (-0.33, -2.97, 6.32); Cl (-1.75, 0.92, -6.00); Cl (-0.35, 3.21, -8.95); Cl (0.98, 0.42, 0.45); Cl (0.59, -0.63, -3.28); Cl (0.63, -2.91, 2.44); Cl (-1.37, -0.41, 3.45); Cl (-1.75, -1.45, -0.29); Zn (-0.35, -2.21, 4.37); Zn (-0.37, 2.41, -7.02)

Neighbours:
Cl: 8 with 2 Zn, 2 with 1 Zn
Zn: 3 with 4 Cl, 2 with 3 Cl

Isomer B (Å):
atom,x,y,z
Cl,2.191,1.207,-1.914
Zn,-1.592,0.915,2.197
Cl,-3.287,0.520,0.711
Cl,2.406,0.613,2.068
Cl,-0.410,2.188,0.421
Zn,-1.685,0.655,-0.865
Zn,0.849,0.260,3.894
Cl,-0.035,-1.039,-0.721
Cl,-0.774,2.048,3.910
Zn,1.411,0.677,0.123
Cl,-1.454,1.080,-3.012
Cl,1.863,-0.185,5.696
Cl,-0.635,-1.078,2.676
Zn,0.610,-0.084,-2.999
Cl,1.012,-1.453,-4.551

Neighbours:
Cl: 6 with 2 Zn, 2 with 3 Zn, 2 with 1 Zn
Zn: 5 with 4 Cl

Isomer C (Å):
Cl (0.89, -0.22, -2.19); Cl (3.97, 0.61, -3.26); Zn (2.23, 1.61, -2.20); Cl (3.41, -2.86, -1.79); Cl (3.62, -8.57, -5.94); Cl (4.02, -4.98, -7.27); Cl (5.55, -6.07, -3.74); Zn (2.65, -1.26, -3.27); Zn (4.41, -4.23, -3.26); Cl (2.41, -5.07, -4.34); Zn (4.00, -6.54, -5.48); Cl (5.14, -2.64, -4.78); Zn (3.27, -3.42, -5.89); Cl (1.97, 3.56, -1.48); Cl (1.85, -1.75, -5.39)

Neighbours:
Cl: 7 with 2 Zn, 2 with 1 Zn, 1 with 3 Zn
Zn: 4 with 4 Cl, 1 with 3 Cl